Conformers (calculated, isolated molecules, atoms numbered as in the SMILES, hydrogens last, from a machine-learned potential, ±0.1 kcal/mol):

O=C(Nc1ccccn1)c1ncns1

| conformer | shape | energy above the lowest (kcal/mol) |
| --- | --- | --- |
| 1 | O1-C2-N3-C4 0°; C2-N3-C4-C5 0°; O1-C2-C10-N11 -180° | 0.00 |
| 2 | O1-C2-N3-C4 -1°; C2-N3-C4-C5 -179°; O1-C2-C10-N11 -180°; hydrogen bond N3-H···N11 2.23 Å | 7.20 |
| 3 | O1-C2-N3-C4 0°; C2-N3-C4-C5 0°; O1-C2-C10-N11 -1° | 7.75 |

CC[C@]12CCC[C@H](Cl)[C@H](/C=C/c3ccncn3)[C@H]1CC2

| conformer | shape | energy above the lowest (kcal/mol) |
| --- | --- | --- |
| 1 | C1-C2-C3-C4 -56°; C7-C9-C10-C11 122°; C10-C11-C12-C13 178° | 0.00 |
| 2 | C1-C2-C3-C4 -176°; C7-C9-C10-C11 116°; C10-C11-C12-C13 -11° | 1.45 |
| 3 | C1-C2-C3-C4 -175°; C7-C9-C10-C11 -116°; C10-C11-C12-C13 -177° | 1.73 |
| 4 | C1-C2-C3-C4 -56°; C7-C9-C10-C11 -10°; C10-C11-C12-C13 8° | 1.85 |
| 5 | C1-C2-C3-C4 -59°; C7-C9-C10-C11 117°; C10-C11-C12-C13 -5° | 3.30 |

CC[C@]12CCC[C@H](Cl)[C@H](/C=C\c3ccncn3)[C@@H]1CC2

| conformer | shape | energy above the lowest (kcal/mol) |
| --- | --- | --- |
| 1 | C1-C2-C3-C4 -59°; C7-C9-C10-C11 140°; C10-C11-C12-C13 -172° | 0.00 |
| 2 | C1-C2-C3-C4 -68°; C7-C9-C10-C11 144°; C10-C11-C12-C13 -173° | 0.73 |
| 3 | C1-C2-C3-C4 -66°; C7-C9-C10-C11 143°; C10-C11-C12-C13 -170° | 0.77 |
| 4 | C1-C2-C3-C4 -57°; C7-C9-C10-C11 112°; C10-C11-C12-C13 -43° | 1.98 |
| 5 | C1-C2-C3-C4 -62°; C7-C9-C10-C11 135°; C10-C11-C12-C13 -52° | 2.98 |

CC[C@]12CCC[C@H](Cl)[C@@H](/C=C/c3ccncn3)[C@@H]1CC2

| conformer | shape | energy above the lowest (kcal/mol) |
| --- | --- | --- |
| 1 | C1-C2-C3-C4 -59°; C7-C9-C10-C11 -118°; C10-C11-C12-C13 -176° | 0.00 |
| 2 | C1-C2-C3-C4 -67°; C7-C9-C10-C11 -132°; C10-C11-C12-C13 -15° | 1.47 |
| 3 | C1-C2-C3-C4 -58°; C7-C9-C10-C11 -19°; C10-C11-C12-C13 178° | 1.66 |
| 4 | C1-C2-C3-C4 -66°; C7-C9-C10-C11 101°; C10-C11-C12-C13 175° | 1.94 |
| 5 | C1-C2-C3-C4 -177°; C7-C9-C10-C11 -122°; C10-C11-C12-C13 -176° | 2.31 |

C=C[C@H]1C[C@H](S(C)(=O)=O)CCC1=O

| conformer | shape | energy above the lowest (kcal/mol) |
| --- | --- | --- |
| 1 | C1-C2-C3-C4 7°; C4-C5-S6-C7 176° | 0.00 |
| 2 | C1-C2-C3-C4 5°; C4-C5-S6-C7 64° | 0.31 |
| 3 | C1-C2-C3-C4 -144°; C4-C5-S6-C7 -63° | 0.41 |
| 4 | C1-C2-C3-C4 123°; C4-C5-S6-C7 64° | 0.53 |
| 5 | C1-C2-C3-C4 126°; C4-C5-S6-C7 175° | 0.80 |

C=C[C@H]1C[C@@H](S(C)(=O)=O)CCC1=O

| conformer | shape | energy above the lowest (kcal/mol) |
| --- | --- | --- |
| 1 | C1-C2-C3-C4 109°; C4-C5-S6-C7 -62° | 0.00 |
| 2 | C1-C2-C3-C4 109°; C4-C5-S6-C7 -175° | 0.23 |
| 3 | C1-C2-C3-C4 6°; C4-C5-S6-C7 63° | 0.41 |
| 4 | C1-C2-C3-C4 6°; C4-C5-S6-C7 -175° | 0.45 |